## Effects of one substituent (calculated, gas phase, 298.15 K)

### Addition of methanol to the carbonyl group with CO (±0.8 kcal/mol)

| substituent | molecule | product | reaction enthalpy (kcal/mol) |
| --- | --- | --- | --- |
| isopropyl | CCc1cccc(C(=O)CC(C)C)c1 | CCc1cccc(C(O)(CC(C)C)OC)c1 | -4.9 |
| hydroxy | CCc1cccc(C(=O)CO)c1 | CCc1cccc(C(O)(CO)OC)c1 | -5.6 |
| aminomethyl | CCc1cccc(C(=O)CCN)c1 | CCc1cccc(C(O)(CCN)OC)c1 | -8.4 |
| H | CCc1cccc(C(C)=O)c1 | CCc1cccc(C(C)(O)OC)c1 | -7.0 |
| trifluoromethyl | CCc1cccc(C(=O)CC(F)(F)F)c1 | CCc1cccc(C(O)(CC(F)(F)F)OC)c1 | -8.8 |
| chloro | CCc1cccc(C(=O)CCl)c1 | CCc1cccc(C(O)(CCl)OC)c1 | -11.3 |
| methylsulfonyl | CCc1cccc(C(=O)CS(C)(=O)=O)c1 | CCc1cccc(C(O)(CS(C)(=O)=O)OC)c1 | -11.7 |
| bromo | CCc1cccc(C(=O)CBr)c1 | CCc1cccc(C(O)(CBr)OC)c1 | -8.5 |
| methyl | CCC(=O)c1cccc(CC)c1 | CCc1cccc(C(O)(CC)OC)c1 | -7.2 |
| ethyl | CCCC(=O)c1cccc(CC)c1 | CCCC(O)(OC)c1cccc(CC)c1 | -7.2 |
| mercapto | CCc1cccc(C(=O)CS)c1 | CCc1cccc(C(O)(CS)OC)c1 | -11.5 |
| nitro | CCc1cccc(C(=O)C[N+](=O)[O-])c1 | CCc1cccc(C(O)(C[N+](=O)[O-])OC)c1 | -12.9 |
| dimethylamino | CCc1cccc(C(=O)CN(C)C)c1 | CCc1cccc(C(O)(CN(C)C)OC)c1 | -6.5 |
| amino | CCc1cccc(C(=O)CN)c1 | CCc1cccc(C(O)(CN)OC)c1 | -11.2 |
| phenyl | CCc1cccc(C(=O)Cc2ccccc2)c1 | CCc1cccc(C(O)(Cc2ccccc2)OC)c1 | -8.9 |
| cyclopropyl | CCc1cccc(C(=O)CC2CC2)c1 | CCc1cccc(C(O)(CC2CC2)OC)c1 | -8.4 |
| tert-butyl | CCc1cccc(C(=O)CC(C)(C)C)c1 | CCc1cccc(C(O)(CC(C)(C)C)OC)c1 | -5.3 |
| hydroxymethyl | CCc1cccc(C(=O)CCO)c1 | CCc1cccc(C(O)(CCO)OC)c1 | -6.6 |
| cyano | CCc1cccc(C(=O)CC#N)c1 | CCc1cccc(C(O)(CC#N)OC)c1 | -10.2 |
| acetamido | CCc1cccc(C(=O)CNC(C)=O)c1 | CCc1cccc(C(O)(CNC(C)=O)OC)c1 | -9.7 |
| carboxy | CCc1cccc(C(=O)CC(=O)O)c1 | CCc1cccc(C(O)(CC(=O)O)OC)c1 | -6.9 |
| acetoxy | CCc1cccc(C(=O)COC(C)=O)c1 | CCc1cccc(C(O)(COC(C)=O)OC)c1 | -10.0 |
| methoxy | CCc1cccc(C(=O)COC)c1 | CCc1cccc(C(O)(COC)OC)c1 | -8.0 |
| ethynyl | C#CCC(=O)c1cccc(CC)c1 | C#CCC(O)(OC)c1cccc(CC)c1 | -9.8 |
| methoxycarbonyl | CCc1cccc(C(=O)CC(=O)OC)c1 | CCc1cccc(C(O)(CC(=O)OC)OC)c1 | -11.5 |
| fluoro | CCc1cccc(C(=O)CF)c1 | CCc1cccc(C(O)(CF)OC)c1 | -11.5 |
| benzyl | CCc1cccc(C(=O)CCc2ccccc2)c1 | CCc1cccc(C(O)(CCc2ccccc2)OC)c1 | -6.3 |
| methylthio | CCc1cccc(C(=O)CSC)c1 | CCc1cccc(C(O)(CSC)OC)c1 | -8.2 |
| carbamoyl | CCc1cccc(C(=O)CC(N)=O)c1 | CCc1cccc(C(O)(CC(N)=O)OC)c1 | -10.4 |
| vinyl | C=CCC(=O)c1cccc(CC)c1 | C=CCC(O)(OC)c1cccc(CC)c1 | -7.7 |

### Bond dissociation enthalpy (±0.5 kcal/mol)

| substituent | molecule | product | bond dissociation enthalpy (kcal/mol) |
| --- | --- | --- | --- |
| H | COC(=O)CC(=O)OC(C)=O | [CH2]C(=O)OC + CC(=O)O[C]=O | 84.8 |
| formyl | COC(=O)CC(=O)OC(=O)CC=O | [CH2]C(=O)OC + O=[C]OC(=O)CC=O | 85.8 |
| methylthio | COC(=O)CC(=O)OC(=O)CSC | [CH2]C(=O)OC + CSCC(=O)O[C]=O | 84.7 |
| 4-aminophenyl | COC(=O)CC(=O)OC(=O)Cc1ccc(N)cc1 | [CH2]C(=O)OC + Nc1ccc(CC(=O)O[C]=O)cc1 | 85.6 |
| methoxy | COCC(=O)OC(=O)CC(=O)OC | COCC(=O)O[C]=O + [CH2]C(=O)OC | 85.4 |
| ethyl | CCCC(=O)OC(=O)CC(=O)OC | CCCC(=O)O[C]=O + [CH2]C(=O)OC | 85.0 |

### Oxime formation with NO (±0.4 kcal/mol)

| substituent | molecule | product | reaction enthalpy (kcal/mol) |
| --- | --- | --- | --- |
| H | O=CCBr | ON=CCBr + O | -14.1 |
| 2-hydroxyethyl | O=C(CBr)CCO | OCCC(CBr)=NO + O | -11.1 |
| allyl | C=CCC(=O)CBr | C=CCC(CBr)=NO + O | -12.9 |
| benzyl | O=C(CBr)Cc1ccccc1 | ON=C(CBr)Cc1ccccc1 + O | -12.5 |
| aminomethyl | NCC(=O)CBr | NCC(CBr)=NO + O | -12.1 |
| hydroxymethyl | O=C(CO)CBr | OCC(CBr)=NO + O | -10.5 |